## Conformers, calculated (gas phase, atoms numbered as in the SMILES, hydrogens last, ±0.1 kcal/mol)

### CN(C)[C@]12CCN(/C=C/C3CCCCCC3)C[C@H]1NC2

conformer	shape	energy above the lowest (kcal/mol)
1	C1-N2-C4-C5 60°; C6-N7-C8-C9 -138°; C8-C9-C10-C11 115°	0.00
2	C1-N2-C4-C5 -67°; C6-N7-C8-C9 6°; C8-C9-C10-C11 125°	0.43
3	C1-N2-C4-C5 61°; C6-N7-C8-C9 9°; C8-C9-C10-C11 -113°	1.04
4	C1-N2-C4-C5 157°; C6-N7-C8-C9 -140°; C8-C9-C10-C11 112°	1.19
5	C1-N2-C4-C5 158°; C6-N7-C8-C9 -12°; C8-C9-C10-C11 -114°	1.96

### CN(C)[C@]12CCN(/C=C/C3CCCCCC3)C[C@@H]1NC2

conformer	shape	energy above the lowest (kcal/mol)
1	C1-N2-C4-C5 168°; C6-N7-C8-C9 5°; C8-C9-C10-C11 115°	0.00
2	C1-N2-C4-C5 167°; C6-N7-C8-C9 -144°; C8-C9-C10-C11 118°	0.01
3	C1-N2-C4-C5 166°; C6-N7-C8-C9 -145°; C8-C9-C10-C11 -126°	0.02
4	C1-N2-C4-C5 167°; C6-N7-C8-C9 -145°; C8-C9-C10-C11 -128°	0.71

### CN(C)[C@]12CCN(/C=C\C3CCCCCC3)C[C@H]1NC2

conformer	shape	energy above the lowest (kcal/mol)
1	C1-N2-C4-C5 -59°; C6-N7-C8-C9 17°; C8-C9-C10-C11 -137°	0.00
2	C1-N2-C4-C5 -67°; C6-N7-C8-C9 177°; C8-C9-C10-C11 -100°	0.69
3	C1-N2-C4-C5 64°; C6-N7-C8-C9 -168°; C8-C9-C10-C11 -111°	1.47
4	C1-N2-C4-C5 -57°; C6-N7-C8-C9 58°; C8-C9-C10-C11 -104°	2.56
5	C1-N2-C4-C5 69°; C6-N7-C8-C9 162°; C8-C9-C10-C11 -119°	3.35

### CN(C)[C@]12CCN[C@H]1CCN(CO[C@H]1CC[C@@H]3NCCC[C@@H]31)C2

conformer	shape	energy above the lowest (kcal/mol)
1	C1-N2-C4-C5 -78°; C10-N11-C12-O13 -69°; N11-C12-O13-C14 -63°; C12-O13-C14-C15 93°	0.00
2	C1-N2-C4-C5 -59°; C10-N11-C12-O13 66°; N11-C12-O13-C14 167°; C12-O13-C14-C15 165°	0.87
3	C1-N2-C4-C5 77°; C10-N11-C12-O13 -67°; N11-C12-O13-C14 -58°; C12-O13-C14-C15 180°	1.10
4	C1-N2-C4-C5 -64°; C10-N11-C12-O13 164°; N11-C12-O13-C14 -61°; C12-O13-C14-C15 177°	2.36
5	C1-N2-C4-C5 175°; C10-N11-C12-O13 -69°; N11-C12-O13-C14 172°; C12-O13-C14-C15 71°	2.63

### CN(C)[C@]12CCN[C@H]1CCN(CO[C@@H]1CC[C@H]3NCCC[C@H]31)C2

conformer	shape	energy above the lowest (kcal/mol)
1	C1-N2-C4-C5 57°; C10-N11-C12-O13 174°; N11-C12-O13-C14 -58°; C12-O13-C14-C15 -66°; N2 on C4 equatorial; C5 on C4 axial; N7 on C8 equatorial; C12 on N11 equatorial; C16 on C17 equatorial; C14 on C22 axial	0.00
2	C1-N2-C4-C5 162°; C10-N11-C12-O13 -70°; N11-C12-O13-C14 90°; C12-O13-C14-C15 -127°; N2 on C4 equatorial; C5 on C4 axial; N7 on C8 equatorial; C12 on N11 equatorial; C16 on C17 equatorial; C14 on C22 axial	1.18
3	C1-N2-C4-C5 57°; C10-N11-C12-O13 -49°; N11-C12-O13-C14 -66°; C12-O13-C14-C15 -66°; N2 on C4 equatorial; C5 on C4 axial; N7 on C8 equatorial; C12 on N11 equatorial; C16 on C17 equatorial; C14 on C22 axial	1.80
4	C1-N2-C4-C5 -80°; C10-N11-C12-O13 69°; N11-C12-O13-C14 -164°; C12-O13-C14-C15 -73°; N2 on C4 equatorial; C5 on C4 axial; N7 on C8 equatorial; C12 on N11 equatorial; C16 on C17 equatorial; C14 on C22 axial	2.58
5	C1-N2-C4-C5 -81°; C10-N11-C12-O13 -62°; N11-C12-O13-C14 -153°; C12-O13-C14-C15 65°; N2 on C4 equatorial; C5 on C4 axial; N7 on C8 equatorial; C12 on N11 equatorial; C16 on C17 equatorial; C14 on C22 axial	2.68

### CN(C)[C@]12CCOC[C@H]1C[C@H]2CO

conformer	shape	energy above the lowest (kcal/mol)
1	C1-N2-C4-C5 60°; C10-C11-C12-O13 171°; C11-C12-O13-H32 -68°	0.00
2	C1-N2-C4-C5 58°; C10-C11-C12-O13 -73°; C11-C12-O13-H32 59°	0.37
3	C1-N2-C4-C5 -68°; C10-C11-C12-O13 35°; C11-C12-O13-H32 -64°	0.79
4	C1-N2-C4-C5 -172°; C10-C11-C12-O13 174°; C11-C12-O13-H32 176°; N2 on C4 axial; C11 on C4 axial; C10 on C9 axial	1.43
5	C1-N2-C4-C5 -172°; C10-C11-C12-O13 175°; C11-C12-O13-H32 -65°; N2 on C4 axial; C11 on C4 axial; C10 on C9 axial	2.24